# Effects of one substituent, computed (isolated molecules, 298.15 K, ±0.5 kcal/mol)

## Bond dissociation enthalpy

substituent: molecule | product | bond dissociation enthalpy (kcal/mol)
vinyl: C#CC(N)C(=O)NCC=C | C#CC(N)C(=O)N[CH]C=C + [H] | 79.2
formyl: C#CC(N)C(=O)NCC=O | C#CC(N)C(=O)N[CH]C=O + [H] | 80.2
phenyl: C#CC(N)C(=O)NCc1ccccc1 | C#CC(N)C(=O)N[CH]c1ccccc1 + [H] | 82.0
ethynyl: C#CCNC(=O)C(N)C#C | C#C[CH]NC(=O)C(N)C#C + [H] | 82.1
carboxy: C#CC(N)C(=O)NCC(=O)O | C#CC(N)C(=O)N[CH]C(=O)O + [H] | 83.8
carbamoyl: C#CC(N)C(=O)NCC(N)=O | C#CC(N)C(=O)N[CH]C(N)=O + [H] | 86.0
acetamido: C#CC(N)C(=O)NCNC(C)=O | C#CC(N)C(=O)N[CH]NC(C)=O + [H] | 90.7
methylthio: C#CC(N)C(=O)NCSC | C#CC(N)C(=O)N[CH]SC + [H] | 91.9
cyclopropyl: C#CC(N)C(=O)NCC1CC1 | C#CC(N)C(=O)N[CH]C1CC1 + [H] | 92.2
hydroxy: C#CC(N)C(=O)NCO | C#CC(N)C(=O)N[CH]O + [H] | 92.3
dimethylamino: C#CC(N)C(=O)NCN(C)C | C#CC(N)C(=O)N[CH]N(C)C + [H] | 92.6
methyl: C#CC(N)C(=O)NCC | C#CC(N)C(=O)N[CH]C + [H] | 93.1
benzyl: C#CC(N)C(=O)NCCc1ccccc1 | C#CC(N)C(=O)N[CH]Cc1ccccc1 + [H] | 93.5
amino: C#CC(N)C(=O)NCN | C#CC(N)C(=O)N[CH]N + [H] | 93.6
ethyl: C#CC(N)C(=O)NCCC | C#CC(N)C(=O)N[CH]CC + [H] | 93.6
H: C#CC(N)C(=O)NC | C#CC(N)C(=O)N[CH2] + [H] | 93.7
allyl: C#CC(N)C(=O)NCCC=C | C#CC(N)C(=O)N[CH]CC=C + [H] | 93.9
methylsulfonyl: C#CC(N)C(=O)NCS(C)(=O)=O | C#CC(N)C(=O)N[CH]S(C)(=O)=O + [H] | 94.0
trifluoromethyl: C#CC(N)C(=O)NCC(F)(F)F | C#CC(N)C(=O)N[CH]C(F)(F)F + [H] | 94.5
fluoro: C#CC(N)C(=O)NCF | C#CC(N)C(=O)N[CH]F + [H] | 98.5

bromo: COCC(C)CBr | [CH2]OC + C[CH]CBr | 83.0
tert-butyl: COCC(C)CC(C)(C)C | [CH2]OC + C[CH]CC(C)(C)C | 83.3
methylthio: COCC(C)CSC | [CH2]OC + C[CH]CSC | 84.4
isopropyl: COCC(C)CC(C)C | [CH2]OC + C[CH]CC(C)C | 84.7
mercapto: COCC(C)CS | [CH2]OC + C[CH]CS | 84.7
ethyl: CCCC(C)COC | C[CH]CCC + [CH2]OC | 84.8
chloro: COCC(C)CCl | [CH2]OC + C[CH]CCl | 84.9
aminomethyl: COCC(C)CCN | [CH2]OC + C[CH]CCN | 85.1
dimethylamino: COCC(C)CN(C)C | [CH2]OC + C[CH]CN(C)C | 85.2
trifluoromethyl: COCC(C)CC(F)(F)F | [CH2]OC + C[CH]CC(F)(F)F | 85.3
benzyl: COCC(C)CCc1ccccc1 | [CH2]OC + C[CH]CCc1ccccc1 | 85.4
cyclopropyl: COCC(C)CC1CC1 | [CH2]OC + C[CH]CC1CC1 | 85.7
formyl: COCC(C)CC=O | [CH2]OC + C[CH]CC=O | 85.9
nitro: COCC(C)C[N+](=O)[O-] | [CH2]OC + C[CH]C[N+](=O)[O-] | 86.1
acetyl: COCC(C)CC(C)=O | [CH2]OC + C[CH]CC(C)=O | 86.1
methoxycarbonyl: COCC(C)CC(=O)OC | [CH2]OC + C[CH]CC(=O)OC | 86.2
acetoxy: COCC(C)COC(C)=O | [CH2]OC + C[CH]COC(C)=O | 86.3
phenyl: COCC(C)Cc1ccccc1 | [CH2]OC + C[CH]Cc1ccccc1 | 86.8
ethynyl: C#CCC(C)COC | C#CC[CH]C + [CH2]OC | 87.0
acetamido: COCC(C)CNC(C)=O | [CH2]OC + C[CH]CNC(C)=O | 87.4

## Proton affinity

substituent: molecule | product | proton affinity (kcal/mol)
nitro: O=[N+]([O-])CNc1cccc(Cc2ccccc2)c1 | O=[N+]([O-])C[NH2+]c1cccc(Cc2ccccc2)c1 | 205.1
fluoro: FCNc1cccc(Cc2ccccc2)c1 | FC[NH2+]c1cccc(Cc2ccccc2)c1 | 210.6
bromo: BrCNc1cccc(Cc2ccccc2)c1 | BrC[NH2+]c1cccc(Cc2ccccc2)c1 | 211.2
chloro: ClCNc1cccc(Cc2ccccc2)c1 | ClC[NH2+]c1cccc(Cc2ccccc2)c1 | 211.8
mercapto: SCNc1cccc(Cc2ccccc2)c1 | SC[NH2+]c1cccc(Cc2ccccc2)c1 | 217.7
formyl: O=CCNc1cccc(Cc2ccccc2)c1 | O=CC[NH2+]c1cccc(Cc2ccccc2)c1 | 219.0
carboxy: O=C(O)CNc1cccc(Cc2ccccc2)c1 | O=C(O)C[NH2+]c1cccc(Cc2ccccc2)c1 | 219.2
ethynyl: C#CCNc1cccc(Cc2ccccc2)c1 | C#CC[NH2+]c1cccc(Cc2ccccc2)c1 | 220.5
methoxy: COCNc1cccc(Cc2ccccc2)c1 | COC[NH2+]c1cccc(Cc2ccccc2)c1 | 220.7
methylthio: CSCNc1cccc(Cc2ccccc2)c1 | CSC[NH2+]c1cccc(Cc2ccccc2)c1 | 221.2
H: CNc1cccc(Cc2ccccc2)c1 | C[NH2+]c1cccc(Cc2ccccc2)c1 | 221.7
carbamoyl: NC(=O)CNc1cccc(Cc2ccccc2)c1 | NC(=O)C[NH2+]c1cccc(Cc2ccccc2)c1 | 223.4
acetyl: CC(=O)CNc1cccc(Cc2ccccc2)c1 | CC(=O)C[NH2+]c1cccc(Cc2ccccc2)c1 | 223.7
vinyl: C=CCNc1cccc(Cc2ccccc2)c1 | C=CC[NH2+]c1cccc(Cc2ccccc2)c1 | 223.9
methyl: CCNc1cccc(Cc2ccccc2)c1 | CC[NH2+]c1cccc(Cc2ccccc2)c1 | 224.4
isopropyl: CC(C)CNc1cccc(Cc2ccccc2)c1 | CC(C)C[NH2+]c1cccc(Cc2ccccc2)c1 | 225.7
dimethylamino: CN(C)CNc1cccc(Cc2ccccc2)c1 | CN(C)C[NH2+]c1cccc(Cc2ccccc2)c1 | 226.5
hydroxymethyl: OCCNc1cccc(Cc2ccccc2)c1 | OCC[NH2+]c1cccc(Cc2ccccc2)c1 | 226.9
cyclopropyl: c1ccc(Cc2cccc(NCC3CC3)c2)cc1 | c1ccc(Cc2cccc([NH2+]CC3CC3)c2)cc1 | 227.2
aminomethyl: NCCNc1cccc(Cc2ccccc2)c1 | NCC[NH2+]c1cccc(Cc2ccccc2)c1 | 232.5